## Calculated deprotonation enthalpies (isolated molecules, 298.15 K, from a machine-learned potential, ±0.02 eV)

### COc1cnnc(S)c1

| ion formed | atom | deprotonation enthalpy (eV) |
| --- | --- | --- |
| COc1cnnc([S-])c1 | S | 14.514 |

### CSCC(=O)OCCl

| ion formed | atom | deprotonation enthalpy (eV) |
| --- | --- | --- |
| CS[CH-]C(=O)OCCl | C | 15.124 |

### CSCC=COC(C)=O

| ion formed | atom | deprotonation enthalpy (eV) |
| --- | --- | --- |
| [CH2-]C(=O)OC=CCSC | C | 15.536 |